Electron affinities of radicals, computed (isolated molecules, 298.15 K, ±0.6 kcal/mol)

radical: anion, electron affinity (kcal/mol)
CC(C)c1c[nH]c2cc(C[NH])ccc12: CC(C)c1c[nH]c2cc(C[NH-])ccc12, 22.7
CC(C)(C)c1ccc2c([NH])c[nH]c2c1: CC(C)(C)c1ccc2c([NH-])c[nH]c2c1, 23.5
CC(C)c1c[nH]c2cc([NH])ccc12: CC(C)c1c[nH]c2cc([NH-])ccc12, 32.7
CC(C)(C)c1ccc2c(c1)[N]C=C2N: CC(C)(C)c1ccc2c(N)c[n-]c2c1, 42.6
CC(C)(C)c1ccc2c(C[O])c[nH]c2c1: CC(C)(C)c1ccc2c(C[O-])c[nH]c2c1, 46.3
CC(C)C1=C[N]c2cc(N)ccc21: CC(C)c1c[n-]c2cc(N)ccc12, 48.2
CC(C)c1c[nH]c2cc([S])ccc12: CC(C)c1c[nH]c2cc([S-])ccc12, 50.0
[CH2]S(=O)(=O)c1c[nH]c2cc(C(C)(C)C)ccc12: [CH2-]S(=O)(=O)c1c[nH]c2cc(C(C)(C)C)ccc12, 50.2
[CH2]S(=O)(=O)c1ccc2c(C(C)C)c[nH]c2c1: [CH2-]S(=O)(=O)c1ccc2c(C(C)C)c[nH]c2c1, 51.6
CC(C)C1=C[N]c2cc(C(C)(C)C)ccc21: CC(C)c1c[n-]c2cc(C(C)(C)C)ccc12, 53.9
CC(C)(C)c1ccc2c(c1)[N]C=C2: CC(C)(C)c1ccc2cc[n-]c2c1, 55.7
CC(C)C1=C[N]c2cc(CN)ccc21: CC(C)c1c[n-]c2cc(CN)ccc12, 56.2
CC(C)C1=C[N]c2cc(S)ccc21: CC(C)c1c[n-]c2cc(S)ccc12, 58.0
CC(C)(C)c1ccc2c(c1)[N]C=C2CO: CC(C)(C)c1ccc2c(CO)c[n-]c2c1, 60.9
CC(C)C1=C[N]c2cc(C(N)=O)ccc21: CC(C)c1c[n-]c2cc(C(N)=O)ccc12, 62.7
CC(C)C1=C[N]c2cc(C(=O)O)ccc21: CC(C)c1c[n-]c2cc(C(=O)O)ccc12, 64.4
CC(C)c1c[nH]c2cc(C([NH])=O)ccc12: CC(C)c1c[nH]c2cc(C([NH-])=O)ccc12, 67.7
CC(C)C1=C[N]c2cc(S(C)(=O)=O)ccc21: CC(C)c1c[n-]c2cc(S(C)(=O)=O)ccc12, 69.0
CC(C)(C)c1ccc2c(c1)[N]C=C2C=O: CC(C)(C)c1ccc2c(C=O)c[n-]c2c1, 73.0
CC(C)(C)c1ccc2c(c1)[N]C=C2S(C)(=O)=O: CC(C)(C)c1ccc2c(S(C)(=O)=O)c[n-]c2c1, 77.6
CC(C)c1c[nH]c2cc(C([O])=O)ccc12: CC(C)c1c[nH]c2cc(C(=O)[O-])ccc12, 80.2